Relaxed molecules: computed positions (Å); atoms in no particular order

Positions:
C1 1.799 -0.295 -2.870
C2 1.249 0.445 -1.829
C3 3.174 -0.509 -2.946
H4 -1.064 -2.589 1.499
C5 -0.654 -1.117 -0.015
C6 4.014 0.020 -1.975
H7 3.584 -1.088 -3.761
C8 -1.208 -1.572 1.165
H9 1.149 -0.710 -3.630
C10 -0.843 0.203 -0.444
H11 5.081 -0.144 -2.031
H12 -4.115 -0.026 3.420
C13 3.472 0.760 -0.928
C14 2.102 0.967 -0.855
H15 1.683 1.532 -0.031
H16 -2.744 1.293 2.152
H17 -2.629 0.459 4.274
H18 -0.446 1.747 -1.853
H19 4.120 1.173 -0.166
H20 -3.523 -0.987 4.792
H21 -0.725 0.179 -2.581
C22 -0.240 0.681 -1.742
C23 -2.165 0.605 1.557
C24 -3.225 -0.391 3.936
O25 -2.468 -1.248 3.106
H26 -0.054 -1.790 -0.614
H27 -1.756 2.071 0.051
C28 -1.598 1.045 0.357
C29 -1.969 -0.709 1.960

SMILES: COc1ccc(Cc2ccccc2)cc1


Positions:
H1 2.405 -0.616 1.611
H2 -4.150 1.393 -0.549
C3 -2.448 -0.801 0.004
C4 1.108 2.226 -0.753
O5 3.438 -2.852 -0.139
C6 1.057 0.037 0.137
N7 -0.187 0.053 -0.089
H8 -2.490 1.964 -0.493
C9 -0.986 -1.105 0.291
O10 -2.875 0.307 2.059
H11 -3.063 -1.659 0.276
O12 1.818 1.117 -0.202
H13 4.168 -3.052 -0.729
H14 1.304 -1.870 1.070
C15 -3.323 1.623 0.124
C16 -2.894 0.380 0.849
H17 3.352 0.162 -1.061
H18 -2.582 -0.590 -1.056
B19 3.067 -1.547 -0.231
H20 -0.878 -1.320 1.356
H21 0.373 2.593 -0.040
O22 3.710 -0.732 -1.107
C23 1.911 -1.036 0.729
H24 -0.678 -1.991 -0.269
H25 -3.616 2.394 0.829
H26 0.598 1.938 -1.669
H27 1.859 2.983 -0.949

SMILES: CO/C(CB(O)O)=N/CCC(C)=O